Calculated deprotonation enthalpies (gas phase, 298.15 K, from a machine-learned potential, ±0.6 kcal/mol):

CSC1CCSC1C(C)=O

ion formed	atom	deprotonation enthalpy (kcal/mol)
CSC1CCS[C-]1C(C)=O	C	352.9
[CH2-]C(=O)C1SCCC1SC	C	359.6

CSC1CNC(C(F)(F)F)Cc2ncsc21

ion formed	atom	deprotonation enthalpy (kcal/mol)
CSC1C[N-]C(C(F)(F)F)Cc2ncsc21	N	365.2